Bond dissociation enthalpies (calculated, gas phase, 298.15 K, some bonds left out, ±0.5 kcal/mol):

CS(=O)(=O)CC(N)CC#N

bond,radicals formed,bond dissociation enthalpy (kcal/mol)
C-S,methyl radical ([CH3]) + N#CCC(N)C[S](=O)=O,72.4
C-S,C[S](=O)=O + [CH2]C(N)CC#N,72.2
C-C,[CH2]S(C)(=O)=O + N#CC[CH]N,86.0
C-N,CS(=O)(=O)C[CH]CC#N + amino radical ([NH2]),86.3
C-C,CS(=O)(=O)C[CH]N + [CH2]C#N,72.6
C-C,[CH2]C(N)CS(C)(=O)=O + [C]#N,121.9
C-H,[CH2]S(=O)(=O)CC(N)CC#N + hydrogen atom ([H]),105.2
C-H,CS(=O)(=O)[CH]C(N)CC#N + hydrogen atom ([H]),100.7
C-H,CS(=O)(=O)C[C](N)CC#N + hydrogen atom ([H]),90.8
N-H,CS(=O)(=O)CC([NH])CC#N + hydrogen atom ([H]),102.1
C-H,CS(=O)(=O)CC(N)[CH]C#N + hydrogen atom ([H]),94.3

CS(=O)(=O)CC(N)CN

bond,radicals formed,bond dissociation enthalpy (kcal/mol)
C-S,methyl radical ([CH3]) + NCC(N)C[S](=O)=O,71.9
C-S,C[S](=O)=O + [CH2]C(N)CN,73.9
C-C,[CH2]S(C)(=O)=O + N[CH]CN,86.6
C-N,CS(=O)(=O)C[CH]CN + amino radical ([NH2]),85.9
C-C,CS(=O)(=O)C[CH]N + [CH2]N,73.9
C-N,[CH2]C(N)CS(C)(=O)=O + amino radical ([NH2]),88.8
C-H,CS(=O)(=O)[CH]C(N)CN + hydrogen atom ([H]),101.6
C-H,CS(=O)(=O)C[C](N)CN + hydrogen atom ([H]),88.5
N-H,CS(=O)(=O)CC([NH])CN + hydrogen atom ([H]),101.8
C-H,CS(=O)(=O)CC(N)[CH]N + hydrogen atom ([H]),91.5
N-H,CS(=O)(=O)CC(N)C[NH] + hydrogen atom ([H]),101.2

CSC(N)CCC(=O)O

bond,radicals formed,bond dissociation enthalpy (kcal/mol)
C-S,methyl radical ([CH3]) + NC([S])CCC(=O)O,73.1
C-S,C[S] + N[CH]CCC(=O)O,66.6
C-N,CS[CH]CCC(=O)O + amino radical ([NH2]),80.8
C-C,CS[CH]N + [CH2]CC(=O)O,80.8
C-C,[CH2]C(N)SC + [CH2]C(=O)O,86.0
C-C,[CH2]CC(N)SC + O=[C]O,93.7
C-O,CSC(N)CC[C]=O + hydroxyl radical ([OH]),109.2
C-H,[CH2]SC(N)CCC(=O)O + hydrogen atom ([H]),92.7
C-H,CS[C](N)CCC(=O)O + hydrogen atom ([H]),87.8
N-H,CSC([NH])CCC(=O)O + hydrogen atom ([H]),99.8
C-H,CSC(N)[CH]CC(=O)O + hydrogen atom ([H]),98.6
C-H,CSC(N)C[CH]C(=O)O + hydrogen atom ([H]),93.3
O-H,CSC(N)CCC([O])=O + hydrogen atom ([H]),110.0